Computed torsional profiles (gas phase, the rest relaxed at each angle, atoms numbered as in the SMILES, hydrogens last, ±0.4 kJ/mol)

c1cnc(-c2ccco2)nc1

N3-C4-C5-C6 angle (degrees)  relative energy (kJ/mol)
0                            0.0
15                           1.4
30                           5.4
45                           11.7
60                           19.3
75                           26.4
90                           29.9
105                          26.1
120                          18.6
135                          11.0
150                          5.0
165                          1.3
180                          0.0
195                          1.3
210                          5.0
225                          11.0
240                          18.6
255                          26.1
270                          29.9
285                          26.4
300                          19.3
315                          11.7
330                          5.4
345                          1.4

CC(=O)O[C@@H]1CC(=O)NC1=O

C2-O4-C5-C6 angle (degrees)  relative energy (kJ/mol)
0                            33.6
15                           30.4
30                           19.6
45                           8.3
60                           0.3
75                           0.0
90                           7.4
105                          19.8
120                          30.7
135                          35.4
150                          35.3
165                          27.1
180                          12.7
195                          5.5
210                          3.2
225                          3.2
240                          3.5
255                          3.2
270                          2.4
285                          2.3
300                          5.1
315                          12.1
330                          20.9
345                          28.8

C/N=C(/C)P(C)C

N2-C3-P5-C6 angle (degrees)  relative energy (kJ/mol)
0                            22.5
15                           18.8
30                           12.4
45                           5.7
60                           1.4
75                           0.0
90                           1.3
105                          3.1
120                          5.0
135                          8.9
150                          3.5
165                          0.6
180                          0.2
195                          0.6
210                          3.5
225                          8.9
240                          5.0
255                          3.1
270                          1.3
285                          0.0
300                          1.4
315                          5.7
330                          12.4
345                          18.8